# Vibrations (computed, isolated molecules, harmonic)

## CC(=O)CCC(=C=O)C1CCC1, C10H14O2

Frequencies (harmonic, cm-1): 18, 36, 46, 64, 112, 136, 140, 153, 224, 260, 307, 378, 422, 453, 480, 508, 568, 605, 694, 720, 762, 790, 856, 878, 916, 940, 950, 959, 982, 1011, 1031, 1050, 1092, 1128, 1188, 1198, 1207, 1213, 1250, 1254, 1262, 1264, 1278, 1290, 1362, 1368, 1383, 1403, 1415, 1471, 1474, 1483, 1486, 1489, 1491, 1517, 1779, 2162, 3024, 3028, 3034, 3040, 3056, 3065, 3069, 3070, 3079, 3110, 3118, 3124, 3137, 3164
Zero-point energy: 577 kJ/mol
Entropy at 298.15 K (vibrations below 60 cm^-1 counted as 60): 478.3 J/(mol K)
Rotational constants (GHz): 1.633, 0.545, 0.492

## Fc1ccc([C@H]2C[N@@]2F)cc1, C8H7F2N

Frequencies (harmonic, cm-1): 23, 78, 161, 189, 333, 356, 400, 422, 426, 503, 526, 605, 645, 689, 738, 760, 822, 831, 854, 856, 947, 963, 978, 1007, 1036, 1091, 1114, 1122, 1177, 1180, 1201, 1259, 1268, 1320, 1326, 1410, 1444, 1488, 1560, 1644, 1662, 3153, 3158, 3191, 3195, 3218, 3219, 3254
Zero-point energy: 352 kJ/mol
Entropy at 298.15 K (vibrations below 60 cm^-1 counted as 60): 393.4 J/(mol K)
Rotational constants (GHz): 2.914, 0.618, 0.584

## C=C(F)CO/C=C\c1ccc(OC)cc1, C12H13FO2

Frequencies (harmonic, cm-1): 14, 32, 59, 68, 94, 114, 149, 214, 248, 270, 300, 308, 331, 411, 423, 450, 458, 480, 519, 536, 576, 642, 709, 730, 756, 766, 797, 827, 841, 850, 879, 888, 928, 958, 960, 978, 996, 1031, 1076, 1084, 1132, 1163, 1183, 1200, 1213, 1224, 1256, 1262, 1291, 1322, 1340, 1355, 1411, 1420, 1441, 1458, 1480, 1501, 1507, 1518, 1554, 1619, 1661, 1709, 1742, 3020, 3024, 3088, 3103, 3156, 3157, 3175, 3180, 3185, 3207, 3213, 3236, 3283
Zero-point energy: 591 kJ/mol
Entropy at 298.15 K (vibrations below 60 cm^-1 counted as 60): 505.3 J/(mol K)
Rotational constants (GHz): 1.321, 0.237, 0.217

## C=C[C@H](CCl)O/C=C/CCl, C7H10Cl2O

Frequencies (harmonic, cm-1): 38, 47, 78, 95, 116, 154, 213, 221, 310, 321, 337, 378, 442, 594, 642, 674, 719, 793, 817, 840, 908, 951, 959, 964, 1006, 1014, 1091, 1120, 1136, 1190, 1227, 1252, 1276, 1286, 1320, 1334, 1359, 1378, 1394, 1450, 1474, 1495, 1693, 1708, 3027, 3093, 3098, 3153, 3155, 3164, 3167, 3194, 3205, 3256
Zero-point energy: 415 kJ/mol
Entropy at 298.15 K (vibrations below 60 cm^-1 counted as 60): 452.7 J/(mol K)
Rotational constants (GHz): 1.839, 0.387, 0.337

## COC1(/C=C/c2ccccc2[N+](=O)[O-])CCCCC1, C15H19NO3

Frequencies (harmonic, cm-1): 19, 41, 45, 70, 101, 120, 134, 148, 180, 188, 202, 246, 281, 292, 305, 329, 374, 385, 403, 422, 458, 474, 487, 529, 545, 578, 581, 650, 687, 709, 734, 771, 791, 802, 840, 848, 853, 867, 876, 903, 932, 947, 953, 980, 991, 998, 1009, 1054, 1063, 1088, 1099, 1100, 1115, 1160, 1166, 1178, 1178, 1179, 1189, 1221, 1230, 1249, 1283, 1296, 1307, 1313, 1325, 1339, 1345, 1370, 1374, 1388, 1391, 1392, 1403, 1475, 1477, 1478, 1488, 1491, 1496, 1505, 1511, 1514, 1524, 1579, 1618, 1658, 1699, 3011, 3014, 3027, 3033, 3038, 3045, 3074, 3076, 3079, 3081, 3087, 3096, 3134, 3135, 3191, 3195, 3203, 3213, 3230
Zero-point energy: 839 kJ/mol
Entropy at 298.15 K (vibrations below 60 cm^-1 counted as 60): 557.4 J/(mol K)
Rotational constants (GHz): 0.737, 0.196, 0.173